## Reaction energies (computed, gas phase, 298.15 K, from a machine-learned potential, ±0.03 eV)

reaction,type,ΔH (eV)
N#CCC=Cc1cccc(CN)c1 + ClCl = N#CCC=Cc1cccc(C(N)Cl)c1 + Cl,chlorination of a saturated carbon,-1.435
N#CCC=Cc1cccc(CN)c1 + Br = N#CCC(Br)Cc1cccc(CN)c1,addition of hydrogen bromide to the C=C bond,-0.657
N#CCC=Cc1cccc(N)c1 + O = N#CCCC(O)c1cccc(N)c1,addition of water to the C=C bond,-0.429
N#CCC=Cc1cccc(N)c1 + C = C=CCC#N + Cc1cccc(N)c1,exchange of groups with methane,0.307
N#CCC=Cc1cccc(S)c1 + C = C#N + CCC=Cc1cccc(S)c1,exchange of groups with methane,0.389
N#CCC=Cc1cccc(S)c1 + Br = N#CCCC(Br)c1cccc(S)c1,addition of hydrogen bromide to the C=C bond,-0.680
N#Cc1cccc(C=CCC(F)(F)F)c1 + C = CCC=Cc1cccc(C#N)c1 + FC(F)F,exchange of groups with methane,0.375
N#Cc1cccc(C=CCC(F)(F)F)c1 + ClCl = N#Cc1ccc(Cl)c(C=CCC(F)(F)F)c1 + Cl,chlorination of the aromatic ring,-1.220
N#Cc1cccc(C=CCC(N)=O)c1 + Cl = N#Cc1cccc(C(Cl)CCC(N)=O)c1,addition of hydrogen chloride to the C=C bond,-0.598
N#Cc1cccc(C=CCC(N)=O)c1 + O = NC(=O)CC=Cc1cccc(C(N)=O)c1,addition of water to the C≡N bond,-0.884
N#Cc1cccc(C=CCCN)c1 + C = C=Cc1cccc(C#N)c1 + CCCN,exchange of groups with methane,0.267
N#Cc1cccc(C=CCCN)c1 + Cl = N#Cc1cccc(CC(Cl)CCN)c1,addition of hydrogen chloride to the C=C bond,-0.592
N#Cc1cccc(C=CCCl)c1 + [H][H] = N#Cc1cccc(CCCCl)c1,hydrogenation of the C=C bond,-1.242
N#Cc1cccc(C=CCCl)c1 + Br = N#Cc1cccc(C(Br)CCCl)c1,addition of hydrogen bromide to the C=C bond,-0.665
N#Cc1cccc(C=CCN)c1 + [H][H] = N#Cc1cccc(CCCN)c1,hydrogenation of the C=C bond,-1.193
N#Cc1cccc(C=CCN)c1 + Cl = N#Cc1cccc(CC(Cl)CN)c1,addition of hydrogen chloride to the C=C bond,-0.624